## Calculated conformers (gas phase, atoms numbered as in the SMILES, hydrogens last, from a machine-learned potential, ±0.1 kcal/mol)

### CC(C)Oc1cccs1

conformer: shape, energy above the lowest (kcal/mol)
1: C1-C2-O4-C5 78°; C2-O4-C5-C6 2°, 0.00
2: C1-C2-O4-C5 58°; C2-O4-C5-C6 84°, 2.12
3: C1-C2-O4-C5 65°; C2-O4-C5-C6 0°, 3.63

### C#Cc1ncnc(O[C@@H]2C[C@@H]3[C@@H](CC[C@@H]3C#C)[C@H](N)N2C)n1

1: N6-C7-O8-C9 -169°; C7-O8-C9-C10 -170°; C12-C18-N19-H37 -73°, 0.00
2: N6-C7-O8-C9 13°; C7-O8-C9-C10 -169°; C12-C18-N19-H37 -54°, 0.51
3: N6-C7-O8-C9 178°; C7-O8-C9-C10 -80°; C12-C18-N19-H37 -73°, 2.28
4: N6-C7-O8-C9 -2°; C7-O8-C9-C10 -82°; C12-C18-N19-H37 -73°, 2.61

### C#Cc1ncnc(O[C@@H]2C[C@@H]3[C@H](CC[C@H]3C#C)[C@H](N)N2C)n1

1: N6-C7-O8-C9 -180°; C7-O8-C9-C10 -83°; C12-C18-N19-H37 164°; O8 on C9 axial; C15 on C11 equatorial; C13 on C12 equatorial; N19 on C18 axial; C21 on N20 equatorial, 0.00
2: N6-C7-O8-C9 1°; C7-O8-C9-C10 -84°; C12-C18-N19-H37 164°; O8 on C9 axial; C15 on C11 equatorial; C13 on C12 equatorial; N19 on C18 axial; C21 on N20 equatorial, 0.26
3: N6-C7-O8-C9 -180°; C7-O8-C9-C10 -84°; C12-C18-N19-H37 -58°; O8 on C9 axial; C15 on C11 equatorial; C13 on C12 equatorial; N19 on C18 axial; C21 on N20 equatorial, 1.13
4: N6-C7-O8-C9 -1°; C7-O8-C9-C10 -84°; C12-C18-N19-H37 -59°; O8 on C9 axial; C15 on C11 equatorial; C13 on C12 equatorial; N19 on C18 axial; C21 on N20 equatorial, 1.40